# Geometry (calculated, gas phase, Å, at the energy minimum)

## C=CN1C[C@@H]1C(=O)OC, C6H9NO2

Rotational constants (GHz): 2.557, 1.322, 1.040

18
C=CN1C[C@@H]1C(=O)OC C6H9NO2
C -2.02 0.83 1.28
C -1.58 -0.30 0.71
N -0.57 -1.11 1.24
C 0.66 -0.53 1.73
C 0.67 -1.37 0.49
C 0.92 -0.77 -0.84
O 1.27 -1.41 -1.80
O 0.71 0.55 -0.87
C 0.87 1.15 -2.17
H -2.87 1.34 0.88
H -1.54 1.24 2.16
H -2.07 -0.72 -0.16
H 1.04 -0.95 2.65
H 0.79 0.53 1.58
H 1.00 -2.40 0.54
H 0.64 2.20 -2.03
H 0.19 0.69 -2.88
H 1.89 1.02 -2.51

## C=CN1C[C@@H]1CC#N, C6H8N2

Rotational constants (GHz): 7.661, 0.909, 0.868

16
C=CN1C[C@@H]1CC#N C6H8N2
C -0.18 -1.56 -2.51
C -0.53 -0.61 -1.65
N 0.38 -0.12 -0.67
C 0.21 1.30 -0.34
C -0.24 0.26 0.60
C 0.57 -0.09 1.82
C 0.18 0.74 2.97
N -0.14 1.40 3.86
H -0.89 -1.91 -3.25
H 0.81 -1.98 -2.49
H -1.52 -0.17 -1.66
H -0.54 1.85 -0.89
H 1.13 1.84 -0.16
H -1.31 0.11 0.68
H 0.43 -1.14 2.08
H 1.63 0.07 1.61

## C=CN1C[C@@H]1[N+](=O)[O-], C4H6N2O2

Rotational constants (GHz): 5.924, 1.189, 1.119

14
C=CN1C[C@@H]1[N+](=O)[O-] C4H6N2O2
C 2.26 0.62 0.60
C 1.03 1.03 0.30
N 0.12 0.31 -0.51
C 0.02 -1.12 -0.36
C -1.04 -0.22 0.13
N -2.30 -0.10 -0.64
O -3.30 0.14 0.01
O -2.25 -0.27 -1.84
H 2.63 -0.34 0.27
H 2.92 1.26 1.16
H 0.66 2.01 0.60
H -0.15 -1.67 -1.28
H 0.63 -1.60 0.40
H -1.22 -0.06 1.18

## CC#C[C@@H]1C[N@]1Br, C5H6BrN

Rotational constants (GHz): 2.689, 1.110, 0.831

13
CC#C[C@@H]1C[N@]1Br C5H6BrN
C -0.48 0.40 2.69
C -0.09 0.40 1.28
C 0.23 0.39 0.12
C 0.65 0.38 -1.25
C -0.24 -0.19 -2.30
N 1.02 -0.88 -1.96
Br 0.75 -2.47 -0.96
H -0.48 -0.61 3.08
H 0.21 1.00 3.28
H -1.48 0.82 2.81
H 1.32 1.18 -1.54
H -0.24 0.23 -3.29
H -1.16 -0.64 -1.96